# Isomers, computed (gas phase, 298.15 K)

## C10H16N6O2S2 (±1.3 kJ/mol)

isomer: enthalpy above the lowest of these (kJ/mol)
- C#C[C@@H]1[C@@H](CN)SCN1C[C@@H](c1cn[nH]n1)S(N)(=O)=O: 0.0
- C#C[C@@H]1[C@@H](CN)SCN1C[C@H](c1cn[nH]n1)S(N)(=O)=O: 1.2
- C#C[C@@H]1[C@H](CN)SCN1C[C@@H](c1cn[nH]n1)S(N)(=O)=O: 5.1
- C#C[C@@H]1[C@H](CN)SCN1C[C@H](c1cn[nH]n1)S(N)(=O)=O: 6.5

## C11H10OS (±1 kJ/mol)

- C#CC[C@@H](C=O)/C=C/c1cccs1: 0.0
- C#CC[C@@H](C=O)/C=C\c1cccs1: 5.0

## C11H11ClO (±2 kJ/mol)

- C=C(/C=C/CCl)Oc1ccccc1: 0.0
- C=C/C=C/OCc1ccc(Cl)cc1: 13.2
- OCCC#CCc1ccc(Cl)cc1: 44.4
- COc1ccc(C#CCCCl)cc1: 59.4

## C14H18N8OS (±1.4 kJ/mol)

- O=C(c1csc(/N=N/[C@@]23CCNC[C@@H]2CCCN3)c1)n1ncnn1: 0.0
- O=C(c1csc(/N=N/[C@@]23CCNC[C@H]2CCCN3)c1)n1ncnn1: 0.4